**Geometry and vibrations (calculated, isolated molecules, Å, at the energy minimum)**

O=S(=O)(Nc1cccnc1)c1nccs1, C8H7N3O2S2

22
O=S(=O)(Nc1cccnc1)c1nccs1
N -1.3577 1.8043 0.7401
H 1.8208 1.3587 0.6121
H 1.9189 -2.8333 -1.8711
C -2.6578 1.8215 -1.1689
N 2.5683 0.3580 -1.0290
H 0.5876 -2.7246 0.2546
S -1.2315 -0.6686 1.7975
S -2.7354 0.1825 -0.7008
H 0.6730 0.2627 2.3602
C 1.1381 -1.8728 -0.1148
H -1.6640 3.5824 -0.3675
C 1.1209 -0.6721 0.5839
O -1.6565 -0.2945 3.0985
H -3.1689 2.1804 -2.0456
C 1.8752 -1.9252 -1.2884
N 0.4033 -0.5400 1.8051
C 1.8389 0.4117 0.0840
H 3.1659 -0.8159 -2.6053
C -1.7426 0.5646 0.6425
C -1.8828 2.5297 -0.2937
O -1.5883 -1.9133 1.2062
C 2.5746 -0.7963 -1.6997

Frequencies (harmonic, cm-1): 24, 29, 42, 117, 126, 153, 221, 278, 286, 335, 377, 394, 414, 489, 508, 555, 566, 615, 633, 637, 667, 691, 724, 752, 778, 813, 855, 894, 912, 916, 931, 971, 1005, 1042, 1062, 1080, 1099, 1136, 1188, 1211, 1220, 1253, 1282, 1340, 1353, 1391, 1412, 1444, 1486, 1516, 1518, 1630, 1637, 3158, 3182, 3208, 3226, 3237, 3263, 3552
Zero-point energy: 4.143 eV
Entropy at 298.15 K (vibrations below 60 cm^-1 counted as 60): 471.9 J/(mol K)
Rotational constants (GHz): 0.723, 0.439, 0.356

CP(C)c1cccc(Cl)c1Cn1cnnn1, C10H12ClN4P

28
CP(C)c1cccc(Cl)c1Cn1cnnn1
H -2.1277 1.8928 0.2960
H -1.0648 3.6519 -1.0415
H 1.4200 -1.5635 -2.0090
P -1.5486 -0.9693 0.7433
N 3.0880 -1.3680 1.7934
H -1.5494 0.7416 2.5088
H -0.1639 -0.3728 2.6269
H -1.7708 -0.9031 3.1450
C -0.7450 0.3496 -0.2718
H 3.8822 -1.7572 -1.2544
N 1.9316 -1.2460 1.2300
H 0.2827 -2.0592 -0.7398
H -3.5595 0.4849 0.8896
C -0.6543 2.6522 -1.0420
H -3.8999 -1.2277 1.1544
N 2.1292 -1.3989 -0.0895
C -3.3206 -0.5244 0.5563
H -3.6212 -0.6401 -0.4839
C 1.0198 -1.3154 -1.0298
H 0.9640 3.1337 -2.3861
C 0.9927 1.0862 -1.7724
C 0.4033 0.0581 -1.0301
C -1.2525 1.6515 -0.2902
C 3.4362 -1.6099 -0.2884
N 4.0556 -1.5991 0.8698
Cl 2.4230 0.7763 -2.7100
C 0.4785 2.3728 -1.7937
C -1.2288 -0.2970 2.4190

Frequencies (harmonic, cm-1): 37, 41, 48, 70, 81, 139, 164, 190, 203, 209, 226, 245, 265, 290, 328, 371, 402, 416, 479, 511, 542, 626, 670, 690, 705, 729, 730, 769, 791, 803, 832, 846, 864, 891, 919, 927, 959, 973, 986, 996, 1044, 1095, 1114, 1120, 1165, 1181, 1195, 1228, 1236, 1274, 1303, 1316, 1332, 1341, 1392, 1456, 1464, 1465, 1466, 1476, 1482, 1483, 1491, 1526, 1602, 1626, 3029, 3034, 3093, 3115, 3118, 3130, 3146, 3150, 3189, 3203, 3216, 3294
Zero-point energy: 5.800 eV
Entropy at 298.15 K (vibrations below 60 cm^-1 counted as 60): 528.0 J/(mol K)
Rotational constants (GHz): 0.537, 0.394, 0.260